Geometry, calculated (gas phase, Å, at the energy minimum):

16
C6H7FO2
C -0.583 -1.671 0.704
O 0.006 1.225 -0.124
H -1.290 0.996 1.478
H -0.636 -2.752 0.746
H -2.207 0.387 2.997
H 2.136 2.121 -1.276
H 2.361 1.452 -2.917
C 1.666 1.587 -2.097
H 0.593 -1.890 -0.988
O 1.298 0.267 -1.685
C 0.437 0.229 -0.652
F -1.766 -2.042 2.639
C -1.319 -1.065 1.806
C -1.624 0.194 2.110
H 0.787 2.138 -2.423
C 0.140 -1.175 -0.316

Structure: C=C(F)/C=C\C(=O)OC

14
C5H6FNO
O 0.273 2.402 0.750
C -0.497 1.859 -0.021
H 1.135 0.094 0.998
C 1.456 -2.596 0.684
H -2.082 2.093 -1.334
H 2.161 -2.177 1.383
H 1.480 -3.652 0.468
H -1.528 3.534 -0.550
C 0.569 -1.794 0.099
F -0.315 -2.313 -0.776
C -0.464 0.400 -0.306
N -1.460 2.544 -0.692
H -1.172 -0.025 -1.005
C 0.444 -0.368 0.305

Structure: C=C(F)/C=C/C(N)=O